# Enthalpies of isomers (calculated, gas phase, 298.15 K, from a machine-learned potential, ±0.013 eV)

## C12H12FN5OS

isomer,enthalpy above the lowest of these (eV)
C[C@@H](NC(=O)c1nnns1)c1ccc2c(n1)C[C@@H](F)C2,0.000
C[C@@H](NC(=O)c1nnns1)c1ccc2c(n1)C[C@H](F)C2,0.004

## C13H11NO4

isomer,enthalpy above the lowest of these (eV)
O=C(O)/C=C/C=C\C=C/c1ccc([N+](=O)[O-])cc1,0.184
O=C(O)/C=C/C=C\C=C\c1ccc([N+](=O)[O-])cc1,0.063
O=C(O)/C=C/C=C/C=C/c1ccc([N+](=O)[O-])cc1,0.000
O=C(O)/C=C/C=C/C=C\c1ccc([N+](=O)[O-])cc1,0.114